## Calculated bond dissociation enthalpies of N#CC(Cl)Cc1ccco1 (isolated molecules, 298.15 K, ±0.02 eV)

bond,radicals formed,bond dissociation enthalpy (eV)
C-C,[C]#N + Cl[CH]Cc1ccco1,4.906
C-Cl,N#C[CH]Cc1ccco1 + [Cl],3.148
C-C,N#C[CH]Cl + [CH2]c1ccco1,2.857
C-C,[CH2]C(Cl)C#N + [c]1ccco1,4.890
C-H,N#C[C](Cl)Cc1ccco1 + [H],3.896
C-H,N#CC(Cl)[CH]c1ccco1 + [H],3.705
C-H,N#CC(Cl)Cc1[c]cco1 + [H],5.225
C-H,N#CC(Cl)Cc1c[c]co1 + [H],5.216
C-H,N#CC(Cl)Cc1cc[c]o1 + [H],5.211